Distorted molecules: calculated positions (Å) and forces (meV/Å, ±9); atoms in the order of the SMILES, hydrogens last

## FC(F)(F)c1ccc(C/N=C/c2ccco2)cc1

Energy above the relaxed shape: 615 meV

atom x y z Fx Fy Fz
F1 0.907 -5.574 1.591 1 -14 -4
C2 0.685 -4.413 2.218 -5 3 -20
F3 1.603 -4.317 3.191 21 -1 20
F4 -0.505 -4.508 2.821 -16 -4 10
C5 0.747 -3.247 1.280 4 12 -13
C6 1.552 -3.308 0.146 -9 0 14
C7 1.640 -2.206 -0.690 -5 21 1
C8 0.930 -1.038 -0.411 2 -13 -8
C9 1.027 0.127 -1.366 -32 65 24
N10 0.468 1.339 -0.809 248 -33 306
C11 -0.460 1.901 -1.475 543 -2612 -2021
C12 -1.102 3.044 -1.123 -72 6101 6248
C13 -0.894 3.930 0.068 -569 -1764 -2552
C14 -1.841 4.987 -0.054 682 -752 112
C15 -2.532 4.745 -1.199 184 -385 -178
O16 -2.086 3.616 -1.800 -1216 -136 -1713
C17 0.130 -0.989 0.726 -1 -1 20
C18 0.039 -2.089 1.572 -1 -2 -8
H19 2.101 -4.211 -0.079 3 -7 0
H20 2.267 -2.253 -1.571 5 -4 -4
H21 2.083 0.313 -1.575 12 -9 -5
H22 0.547 -0.146 -2.316 -4 6 -1
H23 -0.839 1.499 -2.421 172 -369 -161
H24 -0.164 3.771 0.841 14 -34 -24
H25 -1.990 5.814 0.615 12 4 13
H26 -3.332 5.260 -1.698 22 -76 -48
H27 -0.415 -0.084 0.954 4 4 -7
H28 -0.586 -2.046 2.452 2 1 -2

Bond to hydrogen, length, relaxed length, force on H away from its neighbour:
C6–H19 1.080 1.080 7
C7–H20 1.082 1.082 6
C9–H21 1.092 1.092 11
C9–H22 1.099 1.099 1
C11–H23 1.096 1.096 215
C13–H24 1.075 1.075 -3
C14–H25 1.074 1.074 10
C15–H26 1.074 1.074 -31
C17–H27 1.081 1.081 0
C18–H28 1.080 1.080 -3

## CCCOC(=S)CC

Energy above the relaxed shape: 5121 meV

atom x y z Fx Fy Fz
C1 2.106 0.265 1.584 -327 -2084 -4435
C2 1.459 -1.285 1.364 3235 5997 13400
C3 0.694 -1.443 0.362 -4468 -1116 -15500
O4 -0.419 -0.513 -0.038 5998 1019 10002
C5 -1.192 -0.521 -0.944 -4442 676 -4712
S6 -1.038 -1.502 -2.205 -350 -1326 -1884
C7 -2.217 0.629 -0.842 2436 -201 -5282
C8 -1.423 1.996 -1.238 -1253 -717 -203
H9 2.889 0.289 0.669 -1722 614 2119
H10 1.328 1.077 1.535 736 -1103 -380
H11 2.589 0.350 2.498 1013 -142 1557
H12 2.155 -2.045 1.614 790 -600 -649
H13 0.786 -1.338 2.409 1150 -58 -2152
H14 1.468 -1.222 -0.851 -1797 -816 3068
H15 0.286 -2.406 0.118 -104 -565 182
H16 -2.927 0.376 -1.701 592 701 1433
H17 -2.669 0.680 0.069 -1143 201 2488
H18 -0.577 2.252 -0.490 -1624 -216 -1480
H19 -1.142 2.007 -2.336 498 -666 1449
H20 -2.276 2.697 -1.334 779 399 980

Bond to hydrogen, length, relaxed length, force on H away from its neighbour:
C1–H9 1.205 1.090 -2717
C1–H10 1.126 1.088 -1288
C1–H11 1.037 1.088 1832
C2–H12 1.060 1.091 796
C2–H13 1.244 1.091 -2427
C3–H14 1.456 1.091 -3636
C3–H15 1.074 1.090 505
C7–H16 1.143 1.086 -1600
C7–H17 1.018 1.090 2743
C8–H18 1.158 1.088 -2190
C8–H19 1.133 1.088 -1287
C8–H20 1.108 1.088 -432